# Isomers, computed (gas phase, 298.15 K)

## C5H8O (±0.7 kJ/mol)

isomer	relative enthalpy (kJ/mol)
C=C/C=C/OC	0.0
C=C/C=C\OC	6.7

## C2H4Cl2O (±1 kJ/mol)

isomer	relative enthalpy (kJ/mol)
O[C@@H](Cl)CCl	0.0
OCC(Cl)Cl	20.3

## C7H10N2O2 (±2 kJ/mol)

isomer	relative enthalpy (kJ/mol)
C=CC/C=N/C(=O)CC(N)=O	0.0
NC(=O)CC(=O)/N=C/C1CC1	12.1
N#CCCC(=O)/N=C\CCO	23.0
N#CCCC(=O)NC[C@@H]1CO1	56.7
COCCC(=O)/N=C\CC#N	81.6

## C14H16F3NO2 (±1.3 kJ/mol)

isomer	relative enthalpy (kJ/mol)
O=C(O)c1cccc(N[C@@H](C(F)F)[C@@H]2CCC[C@@H]2F)c1	0.0
O=C(O)c1cccc(N[C@@H](C(F)F)[C@@H]2CCC[C@H]2F)c1	1.5
O=C(O)c1cccc(N[C@@H](C(F)F)[C@H]2CCC[C@H]2F)c1	3.2
O=C(O)c1cccc(N[C@@H](C(F)F)[C@H]2CCC[C@@H]2F)c1	5.0

## C6H7ClO4 (±2 kJ/mol)

isomer	relative enthalpy (kJ/mol)
CC(=O)O[C@@H]1COC(=O)[C@H]1Cl	0.0
O=C(O)/C=C/C(=O)OCCCl	19.3

## C11H13NO2 (±3 kJ/mol)

isomer	relative enthalpy (kJ/mol)
CCCC(=O)Nc1cccc(C=O)c1	0.0
C=CCC(=O)Nc1cccc(CO)c1	68.9
C=CCC(=O)Nc1cccc(OC)c1	91.7

## C8H11NOS (±2 kJ/mol)

isomer	relative enthalpy (kJ/mol)
CSc1ncccc1CCO	0.0
CSc1cccc(NCO)c1	3.5
OCCNc1cccc(S)c1	12.1
OCc1cccc(NCS)c1	14.5
CSc1cccc(OCN)c1	17.4
CSCOc1cccc(N)c1	19.2
NCCOc1cccc(S)c1	29.6
NCc1cccc(OCS)c1	38.1
COc1cccc(NCS)c1	38.5
COCNc1cccc(S)c1	39.9
COCc1cccnc1SC	46.6
CCc1cccnc1[S@@](C)=O	68.8

## C13H14ClF (±1 kJ/mol)

isomer	relative enthalpy (kJ/mol)
C=C[C@@H](Cl)C[C@@H](C=C)c1ccc(F)cc1	0.0
C=C[C@@H](Cl)C[C@H](C=C)c1ccc(F)cc1	1.9